**Conformers of COC(=O)C/C(=N\O)NC(C)=O (calculated, isolated molecules, atoms numbered as in the SMILES, hydrogens last, from a machine-learned potential, ±0.4 kJ/mol)**

conformer,shape,energy above the lowest (kJ/mol)
1,C1-O2-C3-O4 3°; O2-C3-C5-C6 165°; C3-C5-C6-N7 116°; C6-N7-O8-H18 -179°; C5-C6-N9-C10 -1°,0.0
2,C1-O2-C3-O4 4°; O2-C3-C5-C6 11°; C3-C5-C6-N7 -108°; C6-N7-O8-H18 -179°; C5-C6-N9-C10 -14°,3.8
3,C1-O2-C3-O4 -4°; O2-C3-C5-C6 -11°; C3-C5-C6-N7 106°; C6-N7-O8-H18 -180°; C5-C6-N9-C10 15°,4.0
4,C1-O2-C3-O4 0°; O2-C3-C5-C6 177°; C3-C5-C6-N7 145°; C6-N7-O8-H18 -177°; C5-C6-N9-C10 -151°; hydrogen bond N9-H···O4 2.05 Å,10.2